## Conformers (calculated, isolated molecules, atoms numbered as in the SMILES, hydrogens last, ±0.4 kJ/mol)

### CSc1ccc(C(C)C)nc1

conformer	shape	energy above the lowest (kJ/mol)
1	C1-S2-C3-C4 -60°; C5-C6-C7-C8 -118°	0.0
2	C1-S2-C3-C4 -137°; C5-C6-C7-C8 -118°	0.3
3	C1-S2-C3-C4 -80°; C5-C6-C7-C8 67°	3.0
4	C1-S2-C3-C4 -135°; C5-C6-C7-C8 -62°	3.9

### C[S@](=O)[C@H]1COC(=O)[C@H]1[Si](C)(C)C

conformer	shape	energy above the lowest (kJ/mol)
1	C1-S2-C4-C5 67°; C7-C9-Si10-C11 54°	0.0
2	C1-S2-C4-C5 166°; C7-C9-Si10-C11 -56°	2.8
3	C1-S2-C4-C5 76°; C7-C9-Si10-C11 50°	8.6
4	C1-S2-C4-C5 154°; C7-C9-Si10-C11 -173°	15.8

### C[S@](=O)[C@H]1COC(=O)[C@@H]1[Si](C)(C)C

conformer	shape	energy above the lowest (kJ/mol)
1	C1-S2-C4-C5 -58°; C7-C9-Si10-C11 -59°	0.0
2	C1-S2-C4-C5 169°; C7-C9-Si10-C11 -60°	2.1
3	C1-S2-C4-C5 59°; C7-C9-Si10-C11 71°	6.0
4	C1-S2-C4-C5 71°; C7-C9-Si10-C11 -57°	9.7

### C[S@](=O)[C@@H]1COC(=O)[C@H]1[Si](C)(C)C

conformer	shape	energy above the lowest (kJ/mol)
1	C1-S2-C4-C5 57°; C7-C9-Si10-C11 -61°	0.0
2	C1-S2-C4-C5 -81°; C7-C9-Si10-C11 -66°	6.0
3	C1-S2-C4-C5 -172°; C7-C9-Si10-C11 59°	8.2
4	C1-S2-C4-C5 -65°; C7-C9-Si10-C11 102°	15.6

### O=C1NC(=O)[C@H](c2ccc(F)cc2)[C@H]1[C@H]1CO1

conformer	shape	energy above the lowest (kJ/mol)
1	C4-C6-C7-C8 115°; C6-C14-C15-C16 -35°	0.0
2	C4-C6-C7-C8 -174°; C6-C14-C15-C16 -150°	4.4

### O=C1NC(=O)[C@H](c2ccc(F)cc2)[C@H]1[C@@H]1CO1

conformer	shape	energy above the lowest (kJ/mol)
1	C4-C6-C7-C8 133°; C6-C14-C15-C16 139°	0.0
2	C4-C6-C7-C8 -19°; C6-C14-C15-C16 35°	2.0
3	C4-C6-C7-C8 137°; C6-C14-C15-C16 -83°	8.4